Isomers (calculated, gas phase, 298.15 K):

C7H11NO3 (±0.2 kcal/mol)

| isomer | ΔH relative to the lowest isomer listed (kcal/mol) |
| --- | --- |
| NC[C@@H]1CC[C@H](C(=O)O)C1=O | 0.8 |
| NC[C@@H]1CC[C@@H](C(=O)O)C1=O | 0.0 |

C4H3F3O (±0.4 kcal/mol)

| isomer | ΔH relative to the lowest isomer listed (kcal/mol) |
| --- | --- |
| C=C=COC(F)(F)F | 11.6 |
| FC(F)(F)OC1=CC1 | 31.6 |
| O=C=C(CF)C(F)F | 0.0 |

C14H17N3S (±0.3 kcal/mol)

| isomer | ΔH relative to the lowest isomer listed (kcal/mol) |
| --- | --- |
| C#C[C@@H]1C[C@]2(CSc3ccnnc3)CC[C@H]2CN1 | 11.5 |
| C#C[C@@H]1C[C@@]2(CSc3ccnnc3)CC[C@H]2CN1 | 0.3 |
| C#C[C@@H]1C[C@@]2(CSc3ccnnc3)CC[C@@H]2CN1 | 10.9 |
| C#C[C@@H]1C[C@]2(CSc3ccnnc3)CC[C@@H]2CN1 | 0.0 |

C4H6FNO2 (±0.18 kcal/mol)

| isomer | ΔH relative to the lowest isomer listed (kcal/mol) |
| --- | --- |
| O=N[C@@H](F)C[C@@H]1CO1 | 0.6 |
| O=N[C@@H](F)C[C@H]1CO1 | 0.0 |

C11H9F3 (±0.2 kcal/mol)

| isomer | ΔH relative to the lowest isomer listed (kcal/mol) |
| --- | --- |
| C=C/C=C/c1ccc(C(F)(F)F)cc1 | 0.0 |
| C=C/C=C\c1ccc(C(F)(F)F)cc1 | 2.5 |

C15H21N3O3 (±0.3 kcal/mol)

| isomer | ΔH relative to the lowest isomer listed (kcal/mol) |
| --- | --- |
| CCO[C@@H]1N[C@@H](C(=O)Nc2ccccc2)CC[C@@H]1C(N)=O | 0.3 |
| CCO[C@@H]1N[C@H](C(=O)Nc2ccccc2)CC[C@@H]1C(N)=O | 0.5 |
| CCO[C@@H]1N[C@@H](C(=O)Nc2ccccc2)CC[C@H]1C(N)=O | 0.0 |
| CCO[C@@H]1N[C@H](C(=O)Nc2ccccc2)CC[C@H]1C(N)=O | 0.3 |